**Conformers, computed (isolated molecules, atoms numbered as in the SMILES, hydrogens last, from a machine-learned potential, ±0.1 kcal/mol)**

**C=Cc1cccc(C(=O)CNC(C)=O)c1**

conformer,shape,ΔE (kcal/mol)
1,C1-C2-C3-C4 -5°; C6-C7-C8-O9 180°; C7-C8-C10-N11 180°; C8-C10-N11-C12 -180°; C10-N11-C12-C13 -180°,0.00
2,C1-C2-C3-C4 -170°; C6-C7-C8-O9 -178°; C7-C8-C10-N11 -179°; C8-C10-N11-C12 178°; C10-N11-C12-C13 -179°,0.03
3,C1-C2-C3-C4 178°; C6-C7-C8-O9 -2°; C7-C8-C10-N11 -179°; C8-C10-N11-C12 172°; C10-N11-C12-C13 -176°,0.08
4,C1-C2-C3-C4 179°; C6-C7-C8-O9 1°; C7-C8-C10-N11 -180°; C8-C10-N11-C12 -178°; C10-N11-C12-C13 178°,0.28

**C=Cc1cccc(C(=O)CS)c1**

conformer,shape,ΔE (kcal/mol)
1,C1-C2-C3-C4 163°; C6-C7-C8-O9 -8°; C7-C8-C10-S11 81°; C8-C10-S11-H21 56°,0.00
2,C1-C2-C3-C4 -5°; C6-C7-C8-O9 176°; C7-C8-C10-S11 81°; C8-C10-S11-H21 59°,0.03
3,C1-C2-C3-C4 -174°; C6-C7-C8-O9 176°; C7-C8-C10-S11 81°; C8-C10-S11-H21 58°,0.04
4,C1-C2-C3-C4 -11°; C6-C7-C8-O9 -5°; C7-C8-C10-S11 81°; C8-C10-S11-H21 57°,0.11
5,C1-C2-C3-C4 3°; C6-C7-C8-O9 -179°; C7-C8-C10-S11 178°; C8-C10-S11-H21 5°,0.14